## Calculated vibrations (gas phase, harmonic)

### N#C[C@](N)(F)CC=O, C4H5FN2O

Frequencies (harmonic, cm-1): 90, 127, 138, 194, 244, 354, 377, 432, 473, 562, 585, 658, 727, 818, 857, 917, 957, 1028, 1090, 1245, 1313, 1328, 1420, 1429, 1454, 1660, 1785, 2302, 2958, 3058, 3108, 3525, 3628
Zero-point energy: 58.4 kcal/mol
Entropy at 298.15 K (vibrations below 60 cm^-1 counted as 60): 368.5 J/(mol K)
Rotational constants (GHz): 4.247, 1.369, 1.307

### C#Cc1noc(Nc2ncn(C(=O)C[C@H](C)CC)n2)n1, C12H14N6O2

Frequencies (harmonic, cm-1): 18, 26, 32, 41, 68, 70, 95, 113, 128, 145, 166, 202, 212, 233, 250, 282, 305, 341, 353, 368, 386, 419, 446, 456, 487, 521, 558, 614, 619, 644, 660, 681, 705, 721, 752, 768, 784, 804, 849, 851, 908, 913, 921, 929, 984, 996, 1018, 1035, 1039, 1054, 1087, 1088, 1140, 1158, 1195, 1225, 1259, 1285, 1292, 1310, 1329, 1335, 1364, 1382, 1399, 1412, 1423, 1425, 1431, 1460, 1475, 1492, 1504, 1507, 1509, 1516, 1534, 1540, 1624, 1689, 1803, 2197, 3018, 3031, 3041, 3045, 3064, 3072, 3106, 3114, 3116, 3119, 3137, 3287, 3462, 3648
Zero-point energy: 165.3 kcal/mol
Entropy at 298.15 K (vibrations below 60 cm^-1 counted as 60): 598.6 J/(mol K)
Rotational constants (GHz): 0.550, 0.197, 0.152

### CC#CCc1cccc(C(C)=O)c1, C12H12O

Frequencies (harmonic, cm-1): 12, 17, 48, 56, 141, 158, 176, 187, 203, 257, 330, 365, 366, 418, 425, 464, 470, 589, 609, 612, 705, 714, 785, 804, 898, 902, 945, 969, 973, 1008, 1017, 1047, 1057, 1059, 1103, 1109, 1166, 1184, 1208, 1244, 1275, 1322, 1348, 1357, 1396, 1421, 1464, 1477, 1478, 1487, 1493, 1494, 1522, 1633, 1654, 1745, 2320, 3035, 3046, 3049, 3069, 3117, 3123, 3124, 3164, 3168, 3195, 3202, 3214
Zero-point energy: 127.5 kcal/mol
Entropy at 298.15 K (vibrations below 60 cm^-1 counted as 60): 482.7 J/(mol K)
Rotational constants (GHz): 1.059, 0.519, 0.351